# Enthalpies of isomers of C9H8ClFOS, calculated (gas phase, 298.15 K, machine-learned potential, ±0.6 kcal/mol)

isomer: relative enthalpy (kcal/mol)
O=C(Cc1ccc(F)cc1)SCCl: 0.0
O=C(CF)SCc1ccc(Cl)cc1: 1.0
O=C(Cc1ccc(Cl)cc1)SCF: 1.0
FCOC(=S)Cc1ccc(Cl)cc1: 10.0
Fc1ccc(COC(=S)CCl)cc1: 13.8
FCC(=S)OCc1ccc(Cl)cc1: 16.1